Dissociation curves of NC(=O)[C@@H](O)S and acetonitrile, CC#N, S···C (calculated, gas phase, molecules kept rigid in the shapes that they have in contact, zero with the same shapes far apart, ±0.4 kJ/mol)

distance (Å),interaction energy (kJ/mol)
3.11,-25
3.31,-33
3.51,-36
3.71,-34
3.91,-31
4.21,-26
4.51,-21
5.01,-14
5.51,-10
6.51,-5
7.51,-3
9.51,-1